Vibrations, calculated (gas phase, harmonic):

CCOC(=O)[C@@H](N)C1CC1, C7H13NO2

Frequencies (harmonic, cm-1): 38, 64, 84, 105, 152, 188, 208, 265, 267, 315, 344, 378, 439, 581, 673, 763, 791, 810, 817, 850, 892, 906, 937, 967, 1006, 1054, 1071, 1084, 1087, 1144, 1148, 1164, 1188, 1205, 1214, 1243, 1269, 1305, 1322, 1400, 1403, 1425, 1441, 1460, 1496, 1507, 1512, 1528, 1675, 1787, 3054, 3068, 3070, 3113, 3134, 3143, 3150, 3153, 3178, 3239, 3251, 3503, 3591
Zero-point energy: 5.432 eV
Entropy at 298.15 K (vibrations below 60 cm^-1 counted as 60): 437.7 J/(mol K)
Rotational constants (GHz): 2.403, 0.743, 0.647

C[C@@H](C=O)C[Si](C)(C)C, C7H16OSi

Frequencies (harmonic, cm-1): 50, 57, 85, 124, 136, 158, 170, 178, 195, 208, 227, 230, 260, 291, 330, 398, 609, 650, 676, 680, 698, 706, 711, 773, 806, 829, 863, 868, 879, 930, 970, 1042, 1094, 1152, 1206, 1246, 1289, 1291, 1298, 1321, 1366, 1408, 1427, 1452, 1458, 1460, 1461, 1470, 1472, 1478, 1500, 1504, 1779, 2902, 2999, 3005, 3026, 3026, 3029, 3048, 3049, 3106, 3108, 3109, 3110, 3111, 3121, 3126, 3135
Zero-point energy: 5.823 eV
Entropy at 298.15 K (vibrations below 60 cm^-1 counted as 60): 479.2 J/(mol K)
Rotational constants (GHz): 2.300, 0.686, 0.650

Cc1ccc([C@@H]2C=C2Oc2ccccc2)cc1, C16H14O

Frequencies (harmonic, cm-1): 12, 14, 22, 24, 76, 120, 149, 189, 241, 269, 339, 358, 378, 404, 414, 417, 452, 511, 540, 564, 619, 636, 651, 663, 698, 734, 759, 764, 784, 816, 833, 843, 846, 853, 908, 962, 980, 984, 985, 1000, 1008, 1018, 1035, 1042, 1056, 1065, 1067, 1102, 1130, 1172, 1186, 1198, 1209, 1242, 1247, 1283, 1305, 1332, 1336, 1354, 1386, 1417, 1448, 1493, 1496, 1503, 1529, 1555, 1624, 1642, 1651, 1666, 1844, 3037, 3077, 3103, 3125, 3163, 3164, 3180, 3182, 3188, 3196, 3208, 3215, 3249, 3297
Zero-point energy: 6.809 eV
Entropy at 298.15 K (vibrations below 60 cm^-1 counted as 60): 513.7 J/(mol K)
Rotational constants (GHz): 1.303, 0.188, 0.179